Isomers, calculated (isolated molecules, 298.15 K):

C14H16O2 (±0.03 eV):

| isomer | enthalpy above the lowest of these (eV) |
| --- | --- |
| C=CCCC(=O)C(=O)Cc1ccc(C)cc1 | 0.000 |
| C=C(C)CC(=O)/C=C/c1ccc(OC)cc1 | 0.601 |

C5H7NOS (±0.016 eV):

| isomer | enthalpy above the lowest of these (eV) |
| --- | --- |
| CSc1ccc(O)[nH]1 | 0.172 |
| NCc1ccc(O)s1 | 0.205 |
| C[S@@](=O)c1ccc[nH]1 | 0.658 |
| OCc1ccc(S)[nH]1 | 0.000 |
| CSc1ccc(N)o1 | 0.307 |
| NCc1ccc(S)o1 | 0.415 |

C3H9ClN2O2S (±0.018 eV):

| isomer | enthalpy above the lowest of these (eV) |
| --- | --- |
| NCCNS(=O)(=O)CCl | 0.304 |
| NCCS(=O)(=O)NCCl | 0.000 |

C7H12N2O2Si (±0.02 eV):

| isomer | enthalpy above the lowest of these (eV) |
| --- | --- |
| C[Si](C)(C)c1cc(C(=O)O)n[nH]1 | 0.000 |
| C[Si](C)(C)c1ccc([N+](=O)[O-])[nH]1 | 2.918 |

C3H9N3 (±0.013 eV):

| isomer | enthalpy above the lowest of these (eV) |
| --- | --- |
| C/N=C(\N)CN | 0.272 |
| NC/C=N/CN | 0.831 |
| NC[N@@]1C[C@@H]1N | 1.390 |
| N=C(N)CCN | 0.000 |
| N/C=N/CCN | 0.373 |
| C/N=N/CCN | 1.553 |
| CN(C)/C=N/N | 1.534 |

C7H14S (±0.016 eV):

| isomer | enthalpy above the lowest of these (eV) |
| --- | --- |
| C[C@@H](S)C1CCCC1 | 0.000 |
| CS[C@@H]1CC[C@H](C)C1 | 0.051 |

C9H8N2O3S (±0.03 eV):

| isomer | enthalpy above the lowest of these (eV) |
| --- | --- |
| COC(=O)c1ccc(OC)c2snnc12 | 0.680 |
| O=S(=O)(Nc1ccccn1)c1ccco1 | 0.870 |
| O=S(=O)(Nc1ccccc1)c1cnoc1 | 1.702 |
| CS(=O)(=O)c1nc2ccc(C=O)cc2[nH]1 | 0.000 |
| COC(=O)ONc1cc2sccc2cn1 | 0.883 |
| CC(=O)C#CCS(=O)(=O)c1cnccn1 | 2.602 |
| CS(=O)(=O)c1cc(-c2ccncc2)no1 | 1.921 |
| O=S(=O)(Nc1ccno1)c1ccccc1 | 1.555 |

C11H20N2S (±0.03 eV):

| isomer | enthalpy above the lowest of these (eV) |
| --- | --- |
| C#C[C@@H]1CCCN[C@@](S)(N(C)C)[C@@H]1C | 1.531 |
| C[C@@H]([C@H]1CCNC1)[C@@H]1S[C@@H]2NCC[C@H]12 | 0.000 |
| C=C[C@@]12CC[C@](S)(CC)[C@]1(NN)CC2 | 1.166 |
| C#C[C@@H]1C[C@](NN)(C(C)(C)C)CCS1 | 1.860 |
| CN(C)[C@@H]1CCS[C@@H]2CN[C@@H]3CC[C@@]321 | 0.564 |
| C1C[C@@H]2CSC[C@H]3CCNNC[C@@]23C1 | 0.260 |